Electron affinities of radicals (calculated, gas phase, 298.15 K, ±2 kJ/mol):

| radical | anion | electron affinity (kJ/mol) |
| --- | --- | --- |
| [CH2]C(=O)c1c[nH]c2cc(C=C)ccc12 | C=Cc1ccc2c(C([CH2-])=O)c[nH]c2c1 | 188 |
| C=Cc1ccc2c([S])c[nH]c2c1 | C=Cc1ccc2c([S-])c[nH]c2c1 | 195 |
| C=Cc1ccc2c(C[O])c[nH]c2c1 | C=Cc1ccc2c(C[O-])c[nH]c2c1 | 208 |
| C=Cc1ccc2c(c1)[N]C=C2C | C=Cc1ccc2c(C)c[n-]c2c1 | 228 |
| C=Cc1ccc2c(c1)[N]C=C2CC | C=Cc1ccc2c(CC)c[n-]c2c1 | 232 |
| C=Cc1ccc2c(c1)[N]C=C2C(C)(C)C | C=Cc1ccc2c(C(C)(C)C)c[n-]c2c1 | 237 |
| C=Cc1ccc2c(c1)[N]C=C2C(C)C | C=Cc1ccc2c(C(C)C)c[n-]c2c1 | 237 |
| C=Cc1ccc2c(c1)[N]C=C2S | C=Cc1ccc2c(S)c[n-]c2c1 | 251 |
| C=Cc1ccc2c(c1)[N]C=C2Cl | C=Cc1ccc2c(Cl)c[n-]c2c1 | 262 |
| C=Cc1ccc2c(c1)[N]C=C2CO | C=Cc1ccc2c(CO)c[n-]c2c1 | 262 |
| C=Cc1ccc2c(C([NH])=O)c[nH]c2c1 | C=Cc1ccc2c(C([NH-])=O)c[nH]c2c1 | 283 |
| C=Cc1ccc2c(c1)[N]C=C2C(N)=O | C=Cc1ccc2c(C(N)=O)c[n-]c2c1 | 291 |
| C=Cc1ccc2c(c1)[N]C=C2C(=O)OC | C=Cc1ccc2c(C(=O)OC)c[n-]c2c1 | 296 |
| C=Cc1ccc2c(c1)[N]C=C2C(C)=O | C=Cc1ccc2c(C(C)=O)c[n-]c2c1 | 299 |
| C=Cc1ccc2c(c1)[N]C=C2C=O | C=Cc1ccc2c(C=O)c[n-]c2c1 | 312 |
| C=Cc1ccc2c(c1)[N]C=C2C#N | C=Cc1ccc2c(C#N)c[n-]c2c1 | 316 |